Electron affinities of radicals, calculated (isolated molecules, 298.15 K, ±2 kJ/mol)

| radical | anion | electron affinity (kJ/mol) |
| --- | --- | --- |
| COCC=CC(=O)[CH]F | COCC=CC(=O)[CH-]F | 189 |